Enthalpies of homolysis, calculated (gas phase, 298.15 K, ±0.5 kcal/mol)

**O=CCOC=O**

{"bond": "C-C", "radicals_formed": "formyl radical, [CH]=O + [CH2]OC=O", "enthalpy_of_homolysis_kcal_per_mol": 80.6}
{"bond": "C-O", "radicals_formed": "[CH2]C=O + [O]C=O", "enthalpy_of_homolysis_kcal_per_mol": 82.0}
{"bond": "C-H", "radicals_formed": "O=[C]COC=O + hydrogen atom, [H]", "enthalpy_of_homolysis_kcal_per_mol": 89.6}
{"bond": "C-H", "radicals_formed": "O=C[CH]OC=O + hydrogen atom, [H]", "enthalpy_of_homolysis_kcal_per_mol": 89.6}
{"bond": "C-O", "radicals_formed": "[O]CC=O + formyl radical, [CH]=O", "enthalpy_of_homolysis_kcal_per_mol": 99.4}
{"bond": "C-H", "radicals_formed": "O=[C]OCC=O + hydrogen atom, [H]", "enthalpy_of_homolysis_kcal_per_mol": 100.5}

**CN(C)C1CCCCC(SC2CCCOCC2)C1**

{"bond": "C-S", "radicals_formed": "CN(C)C1C[CH]CCCC1 + [S]C1CCCOCC1", "enthalpy_of_homolysis_kcal_per_mol": 70.7}
{"bond": "C-S", "radicals_formed": "CN(C)C1CCCCC([S])C1 + [CH]1CCCOCC1", "enthalpy_of_homolysis_kcal_per_mol": 71.3}
{"bond": "C-N", "radicals_formed": "C[N]C + [CH]1CCCCC(SC2CCCOCC2)C1", "enthalpy_of_homolysis_kcal_per_mol": 74.9}
{"bond": "C-N", "radicals_formed": "methyl radical, [CH3] + C[N]C1CCCCC(SC2CCCOCC2)C1", "enthalpy_of_homolysis_kcal_per_mol": 77.6}
{"bond": "C-H", "radicals_formed": "CN(C)C1CCCC[C](SC2CCCOCC2)C1 + hydrogen atom, [H]", "enthalpy_of_homolysis_kcal_per_mol": 88.9}
{"bond": "C-H", "radicals_formed": "CN(C)C1CCCCC(S[C]2CCCOCC2)C1 + hydrogen atom, [H]", "enthalpy_of_homolysis_kcal_per_mol": 89.8}
{"bond": "C-H", "radicals_formed": "CN(C)[C]1CCCCC(SC2CCCOCC2)C1 + hydrogen atom, [H]", "enthalpy_of_homolysis_kcal_per_mol": 91.0}
{"bond": "C-H", "radicals_formed": "[CH2]N(C)C1CCCCC(SC2CCCOCC2)C1 + hydrogen atom, [H]", "enthalpy_of_homolysis_kcal_per_mol": 92.0}
{"bond": "C-H", "radicals_formed": "CN(C)C1CCCCC(SC2C[CH]OCCC2)C1 + hydrogen atom, [H]", "enthalpy_of_homolysis_kcal_per_mol": 95.5}
{"bond": "C-H", "radicals_formed": "CN(C)C1CCCCC(SC2CC[CH]OCC2)C1 + hydrogen atom, [H]", "enthalpy_of_homolysis_kcal_per_mol": 95.5}
{"bond": "C-H", "radicals_formed": "CN(C)C1CCCCC(SC2C[CH]COCC2)C1 + hydrogen atom, [H]", "enthalpy_of_homolysis_kcal_per_mol": 96.9}
{"bond": "C-H", "radicals_formed": "CN(C)C1CCCCC(SC2[CH]COCCC2)C1 + hydrogen atom, [H]", "enthalpy_of_homolysis_kcal_per_mol": 96.9}
{"bond": "C-H", "radicals_formed": "CN(C)C1CCC[CH]C(SC2CCCOCC2)C1 + hydrogen atom, [H]", "enthalpy_of_homolysis_kcal_per_mol": 97.1}
{"bond": "C-H", "radicals_formed": "CN(C)C1C[CH]CCC(SC2CCCOCC2)C1 + hydrogen atom, [H]", "enthalpy_of_homolysis_kcal_per_mol": 97.2}
{"bond": "C-H", "radicals_formed": "CN(C)C1CCCCC(SC2[CH]CCOCC2)C1 + hydrogen atom, [H]", "enthalpy_of_homolysis_kcal_per_mol": 97.6}
{"bond": "C-H", "radicals_formed": "CN(C)C1[CH]C(SC2CCCOCC2)CCCC1 + hydrogen atom, [H]", "enthalpy_of_homolysis_kcal_per_mol": 97.8}
{"bond": "C-H", "radicals_formed": "CN(C)C1CC[CH]CC(SC2CCCOCC2)C1 + hydrogen atom, [H]", "enthalpy_of_homolysis_kcal_per_mol": 97.9}
{"bond": "C-H", "radicals_formed": "CN(C)C1[CH]CCCC(SC2CCCOCC2)C1 + hydrogen atom, [H]", "enthalpy_of_homolysis_kcal_per_mol": 98.4}

**N#Cc1nc(O)cs1**

{"bond": "O-H", "radicals_formed": "N#Cc1nc([O])cs1 + hydrogen atom, [H]", "enthalpy_of_homolysis_kcal_per_mol": 88.6}
{"bond": "C-O", "radicals_formed": "N#Cc1n[c]cs1 + hydroxyl radical, [OH]", "enthalpy_of_homolysis_kcal_per_mol": 116.2}
{"bond": "C-H", "radicals_formed": "N#Cc1nc(O)[c]s1 + hydrogen atom, [H]", "enthalpy_of_homolysis_kcal_per_mol": 120.8}
{"bond": "C-C", "radicals_formed": "[C]#N + Oc1cs[c]n1", "enthalpy_of_homolysis_kcal_per_mol": 128.9}